Computed bond lengths and angles of C[S@](=O)[C@@H](O)[C@H](O)C=O (isolated molecules, atoms numbered as in the SMILES, hydrogens last):

bond: length (Å)
C1-S2: 1.792
S2=O3: 1.500
S2-C4: 1.849
C4-O5: 1.387
C4-C6: 1.530
C6-O7: 1.396
C6-C8: 1.515
C8=O9: 1.209
C1-H10: 1.087
C1-H11: 1.088
C1-H12: 1.089
C4-H13: 1.090
O5-H14: 0.980
C6-H15: 1.098
O7-H16: 0.968
C8-H17: 1.097

angle: value (degrees)
C1-S2-O3: 106.3
C1-S2-C4: 96.3
O3-S2-C4: 100.0
S2-C4-O5: 106.7
S2-C4-C6: 108.9
O5-C4-C6: 112.8
C4-C6-O7: 109.1
C4-C6-C8: 113.1
O7-C6-C8: 110.6
C6-C8-O9: 120.1